Calculated positions (Å), relaxed molecules. Atoms in the order of the SMILES, hydrogens last

| atom | x (Å) | y (Å) | z (Å) |
| --- | --- | --- | --- |
| C1 | 2.502 | -0.406 | 0.862 |
| C2 | 2.566 | 0.778 | 0.257 |
| C3 | 1.392 | 1.551 | -0.269 |
| N4 | 0.117 | 0.941 | 0.014 |
| C5 | -0.591 | 0.288 | -0.921 |
| O6 | -0.296 | 0.191 | -2.102 |
| C7 | -1.857 | -0.397 | -0.392 |
| N8 | -2.145 | -0.128 | 1.000 |
| C9 | -1.665 | -1.885 | -0.627 |
| O10 | -1.888 | -2.705 | 0.229 |
| H11 | 1.559 | -0.910 | 1.023 |
| H12 | 3.397 | -0.900 | 1.207 |
| H13 | 3.528 | 1.254 | 0.109 |
| H14 | 1.466 | 1.642 | -1.352 |
| H15 | 1.408 | 2.561 | 0.145 |
| H16 | -0.250 | 0.884 | 0.952 |
| H17 | -2.651 | -0.085 | -1.078 |
| H18 | -2.938 | 0.486 | 1.104 |
| H19 | -2.356 | -1.005 | 1.464 |
| H20 | -1.298 | -2.157 | -1.625 |

Bonds of each atom but hydrogen, with their lengths:
C1: C2 1.331, H11 1.081, H12 1.079
C2: C1 1.331, C3 1.501, H13 1.083
C3: C2 1.501, N4 1.441, H14 1.089, H15 1.092
N4: C3 1.441, C5 1.342, H16 1.009
C5: N4 1.342, O6 1.221, C7 1.534
O6: C5 1.221
C7: C5 1.534, N8 1.447, C9 1.519, H17 1.095
N8: C7 1.447, H18 1.008, H19 1.014
C9: C7 1.519, O10 1.206, H20 1.098
O10: C9 1.206

Double bonds: C1=C2, C5=O6, C9=O10

SMILES: C=CCNC(=O)[C@H](N)C=O


| atom | x (Å) | y (Å) | z (Å) |
| --- | --- | --- | --- |
| O1 | 0.294 | -0.750 | -2.790 |
| C2 | -0.737 | -0.297 | -1.927 |
| C3 | -1.111 | 1.098 | -2.331 |
| C4 | -0.510 | 1.745 | -3.322 |
| Cl5 | -0.942 | 3.356 | -3.760 |
| C6 | -0.301 | -0.336 | -0.477 |
| C7 | 0.850 | 0.349 | -0.081 |
| C8 | 1.265 | 0.309 | 1.239 |
| C9 | 0.526 | -0.413 | 2.176 |
| C10 | 1.002 | -0.437 | 3.598 |
| F11 | 2.223 | -0.983 | 3.696 |
| F12 | 1.094 | 0.799 | 4.105 |
| F13 | 0.191 | -1.134 | 4.395 |
| C14 | -0.619 | -1.094 | 1.795 |
| C15 | -1.027 | -1.055 | 0.463 |
| H16 | 0.575 | -1.614 | -2.486 |
| H17 | -1.622 | -0.935 | -2.031 |
| H18 | -1.898 | 1.572 | -1.761 |
| H19 | 0.277 | 1.316 | -3.919 |
| H20 | 1.413 | 0.908 | -0.815 |
| H21 | 2.156 | 0.838 | 1.547 |
| H22 | -1.185 | -1.654 | 2.525 |
| H23 | -1.917 | -1.591 | 0.160 |

Bonds of each atom but hydrogen, with their lengths:
O1: C2 1.419, H16 0.958
C2: O1 1.419, C3 1.500, C6 1.515, H17 1.096
C3: C2 1.500, C4 1.327, H18 1.081
C4: C3 1.327, Cl5 1.724, H19 1.077
Cl5: C4 1.724
C6: C2 1.515, C7 1.397, C15 1.388
C7: C6 1.397, C8 1.384, H20 1.081
C8: C7 1.384, C9 1.395, H21 1.081
C9: C8 1.395, C10 1.500, C14 1.386
C10: C9 1.500, F11 1.341, F12 1.339, F13 1.334
F11: C10 1.341
F12: C10 1.339
F13: C10 1.334
C14: C9 1.386, C15 1.394, H22 1.080
C15: C6 1.388, C14 1.394, H23 1.082

Double bond: C3=C4
Aromatic bonds: C6:C7, C6:C15, C7:C8, C8:C9, C9:C14, C14:C15

SMILES: O[C@H](/C=C/Cl)c1ccc(C(F)(F)F)cc1


| atom | x (Å) | y (Å) | z (Å) |
| --- | --- | --- | --- |
| O1 | 1.700 | -0.859 | -1.034 |
| C2 | 0.513 | -0.778 | -1.160 |
| C3 | -0.335 | -1.726 | -1.958 |
| Br4 | -0.768 | -0.901 | -3.658 |
| O5 | -0.252 | 0.191 | -0.599 |
| C6 | 0.452 | 1.136 | 0.175 |
| O7 | 0.696 | 0.645 | 1.477 |
| C8 | -0.297 | 0.828 | 2.369 |
| F9 | -0.569 | 2.123 | 2.557 |
| F10 | 0.087 | 0.309 | 3.517 |
| F11 | -1.438 | 0.246 | 1.996 |
| H12 | -1.275 | -1.935 | -1.461 |
| H13 | 0.227 | -2.626 | -2.170 |
| H14 | -0.170 | 2.026 | 0.203 |
| H15 | 1.429 | 1.323 | -0.252 |

Bonds of each atom but hydrogen, with their lengths:
O1: C2 1.196
C2: O1 1.196, C3 1.502, O5 1.356
C3: C2 1.502, Br4 1.939, H12 1.084, H13 1.082
Br4: C3 1.939
O5: C2 1.356, C6 1.410
C6: O5 1.410, O7 1.413, H14 1.086, H15 1.083
O7: C6 1.413, C8 1.347
C8: O7 1.347, F9 1.337, F10 1.317, F11 1.334
F9: C8 1.337
F10: C8 1.317
F11: C8 1.334

Double bond: O1=C2

SMILES: O=C(CBr)OCOC(F)(F)F


| atom | x (Å) | y (Å) | z (Å) |
| --- | --- | --- | --- |
| O1 | 1.116 | -1.775 | 0.259 |
| C2 | 1.939 | -1.040 | -0.241 |
| O3 | 3.227 | -1.404 | -0.363 |
| C4 | 1.721 | 0.312 | -0.782 |
| C5 | 0.524 | 0.841 | -1.056 |
| C6 | -0.836 | 0.249 | -0.869 |
| O7 | -1.556 | 0.636 | -2.037 |
| C8 | -1.509 | 0.808 | 0.385 |
| C9 | -0.922 | 0.306 | 1.693 |
| O10 | -1.132 | -1.079 | 1.879 |
| H11 | 3.296 | -2.293 | 0.010 |
| H12 | 2.619 | 0.871 | -0.999 |
| H13 | 0.500 | 1.837 | -1.486 |
| H14 | -0.777 | -0.837 | -0.802 |
| H15 | -2.458 | 0.323 | -1.942 |
| H16 | -2.563 | 0.519 | 0.354 |
| H17 | -1.466 | 1.900 | 0.349 |
| H18 | -1.416 | 0.812 | 2.521 |
| H19 | 0.144 | 0.550 | 1.752 |
| H20 | -0.451 | -1.537 | 1.374 |

Bonds of each atom but hydrogen, with their lengths:
O1: C2 1.211
C2: O1 1.211, O3 1.344, C4 1.472
O3: C2 1.344, H11 0.967
C4: C2 1.472, C5 1.337, H12 1.080
C5: C4 1.337, C6 1.495, H13 1.085
C6: C5 1.495, O7 1.426, C8 1.529, H14 1.090
O7: C6 1.426, H15 0.959
C8: C6 1.529, C9 1.519, H16 1.093, H17 1.093
C9: C8 1.519, O10 1.413, H18 1.089, H19 1.095
O10: C9 1.413, H20 0.964

Double bonds: O1=C2, C4=C5

SMILES: O=C(O)/C=C\[C@H](O)CCO


| atom | x (Å) | y (Å) | z (Å) |
| --- | --- | --- | --- |
| C1 | -1.530 | 1.987 | 2.008 |
| C2 | -0.877 | 0.833 | 1.864 |
| C3 | -0.825 | 0.053 | 0.587 |
| C4 | 0.531 | 0.214 | -0.095 |
| O5 | 0.765 | 1.580 | -0.429 |
| C6 | 0.625 | -0.535 | -1.413 |
| O7 | 1.872 | -0.249 | -2.044 |
| Si8 | 0.572 | -2.418 | -1.262 |
| H9 | -2.107 | 2.407 | 1.194 |
| H10 | -1.518 | 2.529 | 2.943 |
| H11 | -0.310 | 0.438 | 2.700 |
| H12 | -1.001 | -1.006 | 0.792 |
| H13 | -1.601 | 0.400 | -0.098 |
| H14 | 1.329 | -0.137 | 0.571 |
| H15 | 0.610 | 2.110 | 0.359 |
| H16 | -0.204 | -0.188 | -2.044 |
| H17 | 1.999 | 0.703 | -1.971 |
| H18 | 0.897 | -3.009 | -2.569 |
| H19 | -0.776 | -2.861 | -0.848 |
| H20 | 1.550 | -2.853 | -0.246 |

Bonds of each atom but hydrogen, with their lengths:
C1: C2 1.334, H9 1.083, H10 1.081
C2: C1 1.334, C3 1.497, H11 1.085
C3: C2 1.497, C4 1.526, H12 1.093, H13 1.092
C4: C3 1.526, O5 1.426, C6 1.519, H14 1.097
O5: C4 1.426, H15 0.962
C6: C4 1.519, O7 1.427, Si8 1.890, H16 1.098
O7: C6 1.427, H17 0.963
Si8: C6 1.890, H18 1.471, H19 1.478, H20 1.476

Double bond: C1=C2

SMILES: C=CC[C@H](O)[C@@H](O)[SiH3]


| atom | x (Å) | y (Å) | z (Å) |
| --- | --- | --- | --- |
| O1 | 0.548 | -1.373 | -2.162 |
| C2 | -0.099 | -1.341 | -0.902 |
| C3 | 0.545 | -0.350 | 0.068 |
| C4 | -0.156 | -0.340 | 1.396 |
| C5 | -0.628 | 0.894 | 1.650 |
| C6 | -0.269 | 1.781 | 0.541 |
| C7 | 0.417 | 1.077 | -0.380 |
| H8 | 0.362 | -0.547 | -2.611 |
| H9 | -1.160 | -1.100 | -1.008 |
| H10 | -0.020 | -2.351 | -0.502 |
| H11 | 1.599 | -0.627 | 0.177 |
| H12 | -0.268 | -1.213 | 2.021 |
| H13 | -1.183 | 1.197 | 2.525 |
| H14 | -0.517 | 2.830 | 0.486 |
| H15 | 0.830 | 1.464 | -1.299 |

Bonds of each atom but hydrogen, with their lengths:
O1: C2 1.417, H8 0.958
C2: O1 1.417, C3 1.529, H9 1.093, H10 1.089
C3: C2 1.529, C4 1.502, C7 1.501, H11 1.095
C4: C3 1.502, C5 1.345, H12 1.079
C5: C4 1.345, C6 1.465, H13 1.080
C6: C5 1.465, C7 1.347, H14 1.079
C7: C3 1.501, C6 1.347, H15 1.079

Double bonds: C4=C5, C6=C7

SMILES: OCC1C=CC=C1